Calculated geometry of CN(C)c1cccc2cc[nH]c12, C10H12N2 (gas phase, Å, at the energy minimum)

Rotational constants (GHz): 1.551, 0.868, 0.594

24
C10H12N2
C 2.273 0.981 -1.457
N 0.909 1.036 -0.967
C -0.015 1.301 -2.067
C 0.513 -0.076 -0.181
C 1.161 -1.302 -0.144
C 0.695 -2.354 0.671
C -0.426 -2.216 1.464
C -1.092 -0.980 1.466
C -2.215 -0.449 2.185
C -2.354 0.855 1.802
N -1.396 1.163 0.861
C -0.606 0.060 0.654
H 2.955 0.800 -0.630
H 2.518 1.940 -1.911
H 2.422 0.200 -2.216
H 0.064 0.539 -2.854
H 0.213 2.274 -2.501
H -1.040 1.308 -1.706
H 2.038 -1.464 -0.752
H 1.234 -3.291 0.663
H -0.773 -3.034 2.080
H -2.836 -0.967 2.895
H -3.066 1.596 2.119
H -1.177 2.082 0.524